Computed tautomeric equilibria (isolated molecules, 298.15 K, from a machine-learned potential, ±1.7 kJ/mol)

tautomer A,tautomer B,ΔH (A to B) (kJ/mol),ΔG (A to B) (kJ/mol),B at equilibrium (%)
C=C(O)C=CC(=O)OO,CC(=O)C=CC(=O)OO,-29,-32,>99